# Calculated enthalpies of isomers (isolated molecules, 298.15 K)

## C6H14N2O2S (±0.9 kJ/mol)

isomer: ΔH relative to the lowest isomer listed (kJ/mol)
CCO[C@H]1N[C@H](OC)[C@]1(N)S: 5.9
CCO[C@H]1N[C@@H](OC)[C@@]1(N)S: 5.0
CCO[C@H]1N[C@H](OC)[C@@]1(N)S: 2.5
CCO[C@H]1N[C@@H](OC)[C@]1(N)S: 0.0

## C10H13NO (±2 kJ/mol)

c1coc([C@H]2N[C@@H]2C2CCC2)c1: 250.5
CC(C)/C=C/C=N/c1ccco1: 147.2
Cc1ccc(/C=C\OCN)cc1: 78.9
C=C[C@H](O)Cc1ccc(C)nc1: 76.1
OCC/C=N/Cc1ccccc1: 75.7
CO/C=N/Cc1ccc(C)cc1: 73.1
NCC/C=C/c1cccc(O)c1: 63.5
N=C(CCCO)c1ccccc1: 45.9
CCc1cccc(NCC=O)c1: 44.6
CC(=O)c1cccnc1C(C)C: 13.1
CCc1cccc(C(=O)CN)c1: 9.2
CN(C=O)CCc1ccccc1: 0.0

## C16H19NOS (±3 kJ/mol)

CN(C[C@H]1CC[C@@H]1Sc1ccccc1)c1ccoc1: 117.9
N#Cc1ccc(O)cc1S[C@H]1CCC[C@H]2CC[C@H]2C1: 0.0

## C9H17NO3S (±1 kJ/mol)

CS(=O)(=O)[C@]12CCCC[C@H]1OCNC2: 9.8
CS(=O)(=O)[C@]12CCCC[C@@H]1OCNC2: 0.0

## C10H11ClO (±0.9 kJ/mol)

ClC[C@H]1C[C@H]1/C=C\c1ccco1: 5.4
ClC[C@H]1C[C@@H]1/C=C\c1ccco1: 0.7
ClC[C@H]1C[C@H]1/C=C/c1ccco1: 0.2
ClC[C@H]1C[C@@H]1/C=C/c1ccco1: 0.0

## C13H11NO (±1 kJ/mol)

C=C/C=C(/C#N)C(=O)Cc1ccccc1: 10.5
C=C/C=C(\C#N)C(=O)Cc1ccccc1: 0.0